Tautomers, computed (gas phase, 298.15 K, from a machine-learned potential, ±0.5 kcal/mol)

tautomer A: tautomer B; ΔH (A to B) (kcal/mol); ΔG (A to B) (kcal/mol)
- C=C(O)N=c1cccc(C=O)[nH]1: CC(=O)Nc1cccc(C=O)n1; -32.3; -33.4
- CC(=O)N=c1cccc(C=O)[nH]1: CC(=O)Nc1cccc(C=O)n1; -9.6; -10.2
- CC(O)=Nc1cccc(C=O)n1: CC(=O)Nc1cccc(C=O)n1; -6.8; -7.6
- C=C(O)Nc1cccc(C=O)n1: CC(=O)Nc1cccc(C=O)n1; -22.3; -23.1